Geometry and vibrations, calculated (isolated molecules, Å, at the energy minimum)

c1ccc(CO[C@H]2CCC[C@H]3CCCN[C@@H]32)cc1, C16H23NO

Vibrational wavenumbers, cm⁻¹: 16, 27, 41, 60, 93, 134, 166, 195, 232, 247, 314, 335, 349, 374, 383, 403, 410, 432, 468, 488, 503, 558, 573, 604, 628, 637, 712, 758, 790, 807, 829, 851, 862, 865, 878, 904, 914, 930, 936, 959, 989, 1006, 1007, 1017, 1023, 1026, 1034, 1049, 1056, 1098, 1100, 1108, 1114, 1140, 1152, 1171, 1173, 1174, 1193, 1196, 1205, 1219, 1237, 1260, 1272, 1287, 1291, 1319, 1326, 1330, 1338, 1358, 1366, 1367, 1373, 1381, 1382, 1391, 1392, 1404, 1420, 1425, 1482, 1483, 1489, 1490, 1494, 1498, 1502, 1510, 1512, 1532, 1635, 1654, 2919, 2930, 3004, 3011, 3014, 3024, 3029, 3038, 3039, 3044, 3063, 3070, 3080, 3083, 3089, 3092, 3092, 3169, 3172, 3186, 3195, 3207, 3511
Zero-point energy: 230.4 kcal/mol
Entropy at 298.15 K (vibrations below 60 cm^-1 counted as 60): 525.7 J/(mol K)
Rotational constants (GHz): 0.687, 0.276, 0.221

41
C16H23NO
H 2.508 1.945 1.214
C -2.391 -0.368 -3.429
C -0.819 -2.143 -3.844
C 1.054 0.846 -2.412
H 0.090 1.619 1.161
C 0.071 0.522 1.045
H -3.222 0.071 1.459
C -2.122 -1.664 -3.865
H 1.227 -1.707 -3.355
H 3.083 0.255 -0.567
H 1.842 1.314 3.386
C -2.235 0.402 1.779
C 1.964 0.469 2.705
O 0.820 1.244 -1.073
C 0.577 -0.093 2.345
H -1.563 1.447 -2.632
C -1.358 0.440 -2.974
C 2.764 0.916 1.475
H 2.017 0.333 -2.507
H 2.521 -0.292 3.254
H -1.559 0.407 -0.151
H -1.878 -1.355 2.939
H 0.649 -1.173 2.177
C -0.426 0.150 3.470
H 0.612 -0.749 -0.572
C 2.444 0.022 0.287
C -0.046 -0.035 -2.944
N -1.272 0.041 0.749
H 3.832 0.905 1.695
H -3.404 0.008 -3.447
H -0.429 1.221 3.697
H 1.110 1.772 -2.983
H -2.926 -2.295 -4.218
H -0.605 -3.149 -4.176
C 0.981 0.180 -0.128
H -2.283 1.491 1.942
H -2.542 -0.011 3.871
C -1.837 -0.273 3.081
H -0.098 -0.363 4.377
C 0.213 -1.330 -3.382
H 2.634 -1.021 0.551

c1ccc(CO[C@H]2CCC[C@@H]3CCCN[C@@H]32)cc1, C16H23NO

Vibrational wavenumbers, cm⁻¹: 10, 19, 42, 88, 110, 151, 192, 195, 214, 274, 306, 331, 350, 362, 396, 410, 423, 453, 479, 487, 526, 540, 614, 627, 634, 695, 710, 755, 757, 801, 826, 849, 861, 863, 876, 877, 895, 925, 937, 967, 971, 989, 1006, 1013, 1014, 1019, 1032, 1048, 1052, 1069, 1089, 1098, 1105, 1115, 1138, 1143, 1167, 1172, 1177, 1196, 1208, 1234, 1238, 1258, 1273, 1283, 1300, 1318, 1334, 1341, 1350, 1356, 1364, 1373, 1375, 1381, 1384, 1392, 1396, 1403, 1412, 1419, 1476, 1487, 1488, 1489, 1495, 1501, 1502, 1502, 1508, 1533, 1635, 1655, 3005, 3011, 3016, 3017, 3021, 3026, 3030, 3034, 3041, 3041, 3062, 3066, 3074, 3084, 3086, 3088, 3091, 3171, 3178, 3188, 3196, 3207, 3509
Zero-point energy: 230.7 kcal/mol
Entropy at 298.15 K (vibrations below 60 cm^-1 counted as 60): 518.2 J/(mol K)
Rotational constants (GHz): 0.881, 0.229, 0.206

41
C16H23NO
H 2.245 -0.626 0.078
H 3.092 0.888 -0.240
H -0.077 0.207 1.150
H 0.224 0.005 -2.607
H 2.623 -0.955 4.704
C 2.474 1.176 4.503
H -1.008 -3.367 -0.758
H -2.178 2.690 -1.637
H -3.129 -1.901 -2.385
H 0.411 -1.414 -0.687
H -2.705 -3.198 -0.334
C -1.059 -1.678 -2.972
C -0.457 -0.747 -0.730
H -0.884 2.454 0.498
C -0.139 0.498 0.098
H -0.479 2.357 -1.941
C -2.191 -2.457 -2.308
C 2.324 0.697 1.754
H 2.297 3.253 3.987
H -0.171 -2.318 -3.007
H -2.347 -3.409 -2.820
H -1.894 0.937 -3.402
C 2.531 -0.125 4.019
C 2.234 0.451 0.269
H 2.158 2.824 1.553
H -2.745 0.316 -2.005
H -2.133 1.229 0.363
C -1.774 0.687 -2.346
H 2.483 -1.375 2.272
N -1.551 -1.483 -0.099
H 2.528 1.361 5.566
C -1.402 1.930 -1.543
C -0.709 -0.400 -2.206
C -1.874 -2.702 -0.837
H -1.314 -1.435 -4.006
C 2.268 2.001 2.248
H -2.377 -0.897 -0.062
C -1.193 1.579 -0.073
C 2.342 2.240 3.613
O 1.102 1.066 -0.320
C 2.452 -0.360 2.649

CN(C)/N=C/C=C\c1ccco1, C9H12N2O

Vibrational wavenumbers, cm⁻¹: 46, 47, 73, 130, 177, 200, 221, 234, 274, 285, 368, 390, 454, 511, 574, 604, 609, 681, 742, 769, 781, 826, 864, 879, 900, 923, 940, 991, 1032, 1063, 1073, 1104, 1114, 1119, 1165, 1184, 1237, 1242, 1300, 1310, 1314, 1369, 1426, 1430, 1442, 1461, 1492, 1494, 1514, 1519, 1529, 1583, 1620, 1674, 2976, 2989, 3088, 3099, 3142, 3161, 3174, 3190, 3194, 3258, 3268, 3291
Zero-point energy: 124.6 kcal/mol
Entropy at 298.15 K (vibrations below 60 cm^-1 counted as 60): 449.4 J/(mol K)
Rotational constants (GHz): 2.441, 0.409, 0.353

24
C9H12N2O
H 2.230 -2.703 1.565
C 1.762 -2.884 0.616
N -0.542 2.706 0.578
C 0.525 -2.272 -1.090
C -1.569 3.709 0.778
C -0.687 -0.127 -1.640
H -2.445 3.302 1.296
H 2.223 -4.894 -0.066
H -1.161 4.529 1.365
H -1.878 4.078 -0.195
C -0.297 -1.396 -1.885
O 1.034 -1.853 0.108
C -0.010 2.130 1.795
H -0.663 1.341 2.189
H 0.079 2.922 2.534
C -0.373 0.682 -0.484
H -1.310 0.363 -2.377
H 0.677 -4.137 -2.200
N -0.856 1.882 -0.453
C 1.734 -3.949 -0.221
H 0.253 0.272 0.298
H -0.633 -1.855 -2.805
H 0.979 1.710 1.623
C 0.928 -3.555 -1.331

CN(C)/N=C\C=C/c1ccco1, C9H12N2O

Vibrational wavenumbers, cm⁻¹: 34, 52, 82, 112, 151, 216, 225, 250, 263, 320, 386, 413, 427, 543, 583, 605, 684, 704, 753, 769, 800, 823, 838, 884, 901, 940, 946, 1002, 1012, 1033, 1050, 1091, 1108, 1119, 1180, 1186, 1223, 1243, 1255, 1273, 1315, 1361, 1418, 1430, 1436, 1464, 1488, 1500, 1503, 1518, 1519, 1584, 1635, 1672, 2984, 2993, 3096, 3100, 3142, 3149, 3171, 3190, 3204, 3259, 3270, 3293
Zero-point energy: 124.6 kcal/mol
Entropy at 298.15 K (vibrations below 60 cm^-1 counted as 60): 447.2 J/(mol K)
Rotational constants (GHz): 3.129, 0.381, 0.361

24
C9H12N2O
C 1.303 -3.031 1.954
O -0.470 -1.680 1.866
C 0.286 -3.563 2.801
N -0.249 2.200 -1.497
C 1.403 -0.959 0.485
H -0.256 3.862 -2.744
C -0.569 1.252 -2.562
H -1.738 -2.683 3.151
H 1.521 0.735 -0.733
H -1.844 3.500 -2.019
C -0.761 -2.706 2.707
C -0.342 0.831 0.334
H 2.283 -3.435 1.770
C 0.799 -1.885 1.408
H 0.325 -4.456 3.397
H -0.859 0.516 1.230
H -0.548 4.208 -1.033
C 0.914 0.192 -0.022
H -1.652 1.177 -2.717
H 2.390 -1.269 0.166
N -0.894 1.811 -0.293
H -0.179 0.267 -2.322
C -0.762 3.518 -1.844
H -0.102 1.598 -3.482

CN(C)/N=C\C=C\c1ccco1, C9H12N2O

Vibrational wavenumbers, cm⁻¹: 42, 62, 64, 100, 164, 205, 232, 252, 290, 309, 361, 379, 424, 483, 560, 604, 683, 695, 753, 781, 814, 826, 870, 884, 899, 941, 950, 999, 1010, 1033, 1049, 1102, 1118, 1152, 1184, 1190, 1221, 1250, 1268, 1281, 1304, 1316, 1373, 1429, 1436, 1464, 1487, 1500, 1503, 1519, 1520, 1590, 1646, 1679, 2983, 2992, 3095, 3100, 3139, 3139, 3147, 3166, 3211, 3258, 3269, 3292
Zero-point energy: 124.4 kcal/mol
Entropy at 298.15 K (vibrations below 60 cm^-1 counted as 60): 451.6 J/(mol K)
Rotational constants (GHz): 2.705, 0.366, 0.338

24
C9H12N2O
C -0.470 -0.378 -0.283
C -3.294 2.560 1.985
C -1.687 -0.251 0.279
N 1.061 -1.907 -1.447
H 3.892 -0.438 -2.130
H 3.423 -0.328 0.211
C -3.381 1.219 1.505
C 2.615 -1.048 0.097
H -1.523 3.912 1.823
C -2.177 0.933 0.929
H -0.847 -2.371 -1.070
H 3.554 -2.189 -2.087
C -0.084 -1.608 -0.948
H -2.379 -1.084 0.258
H 0.231 0.445 -0.283
H 3.006 -2.058 0.277
C -2.046 2.986 1.668
H 2.693 -1.137 -3.228
H 1.848 -0.831 0.836
H -4.221 0.549 1.570
O -1.351 2.014 1.025
C 3.116 -1.195 -2.229
N 2.071 -0.919 -1.253
H -4.051 3.128 2.494

CN[C@H]1NCC[C@H]2CN(CN)C[C@H]21, C9H20N4

Vibrational wavenumbers, cm⁻¹: 51, 83, 105, 140, 155, 182, 220, 224, 252, 276, 332, 340, 373, 390, 413, 464, 486, 557, 612, 653, 689, 792, 827, 845, 865, 878, 885, 926, 939, 993, 999, 1006, 1026, 1046, 1071, 1079, 1096, 1128, 1148, 1155, 1175, 1179, 1184, 1200, 1216, 1223, 1233, 1255, 1272, 1284, 1306, 1316, 1327, 1339, 1350, 1359, 1368, 1382, 1402, 1409, 1424, 1451, 1458, 1468, 1488, 1497, 1503, 1510, 1515, 1517, 1528, 1534, 1642, 2903, 2914, 2928, 2929, 2985, 2993, 3003, 3034, 3041, 3053, 3060, 3074, 3077, 3087, 3097, 3121, 3506, 3520, 3527, 3600
Zero-point energy: 190.8 kcal/mol
Entropy at 298.15 K (vibrations below 60 cm^-1 counted as 60): 463.6 J/(mol K)
Rotational constants (GHz): 1.066, 0.603, 0.459

33
C9H20N4
H 2.778 -2.752 2.584
H 1.809 1.591 -1.276
H -0.497 1.355 0.982
H -2.481 0.250 0.335
C 0.834 -0.257 0.480
H 2.161 3.773 -0.377
H 1.323 2.782 0.825
H -1.014 2.235 -1.131
H -1.746 -2.169 1.246
C 1.247 3.217 -0.178
H -1.362 -0.741 2.231
N 2.252 -2.439 1.780
C -0.349 0.663 0.149
H 1.421 -0.493 -0.407
C 0.918 -2.020 2.173
C -1.675 -1.026 -1.206
H -2.631 -1.551 -1.252
C -1.547 -0.063 -2.373
N 1.039 2.247 -1.241
N 0.234 -1.488 1.025
H 1.507 0.203 1.212
N -0.265 0.623 -2.282
C -1.185 -1.233 1.261
H 0.295 -2.826 2.576
C -0.196 1.494 -1.126
H 2.184 -3.213 1.132
H -1.583 -0.604 -3.318
H -2.392 0.645 -2.362
H -0.879 -1.767 -1.278
H 0.419 3.926 -0.175
H 1.034 -1.262 2.967
H -0.097 1.191 -3.103
C -1.555 -0.290 0.127